Reaction thermochemistry, computed (gas phase, 298.15 K, ±0.6 kcal/mol):

reaction: type, heat of reaction (kcal/mol)
COC=CCC(F)(F)F + hydrogen bromide (Br) ⇌ COC(Br)CCC(F)(F)F: addition of hydrogen bromide to the C=C bond, -18.0
COC=CCC(F)(F)F + chlorine (ClCl) ⇌ FC(F)(F)CC=COCCl + hydrogen chloride (Cl): chlorination of a saturated carbon, -29.3
COC=CCC(F)(F)F + hydrogen ([H][H]) ⇌ COCCCC(F)(F)F: hydrogenation of the C=C bond, -26.2
COC=CCC(F)(F)F + water (O) ⇌ COCC(O)CC(F)(F)F: addition of water to the C=C bond, -7.2